Bonds broken and formed, calculated (isolated molecules, 298.15 K, bond dissociation enthalpies in kcal/mol, from a machine-learned potential, ±0.6 kcal/mol)

CCCC(=O)Nc1cccc(C2CC2)c1 + ClCl -> CCl + O=C(CCCl)Nc1cccc(C2CC2)c1; broken C-C in CCCC(=O)Nc1cccc(C2CC2)c1 89.4, Cl-Cl in ClCl 57.8; formed C-Cl in CCl 83.6, C-Cl in O=C(CCCl)Nc1cccc(C2CC2)c1 84.1; ΔH 147.2 - 167.7 = -20.5 kcal/mol

CC(=O)ON=CCl + Cl -> CC(=O)Cl + ON=CCl; broken C-O in CC(=O)ON=CCl 74.1, Cl-H in Cl 103.0; formed C-Cl in CC(=O)Cl 84.2, O-H in ON=CCl 86.4; ΔH 177.1 - 170.6 = 6.5 kcal/mol